Computed binding of pairs of molecules (gas phase, best geometry found, against the relaxed molecules far apart, from a machine-learned potential, ±0.4 kJ/mol)

pair                                                binding energy (kJ/mol)  closest contact
OC[C@@H](O)CCl with trimethylamine (CN(C)C)         37.2                     H···N 1.84 Å
hydrosulfide ([SH-]) with methylphosphine (CP)      30.1                     S···H 2.69 Å
methyl formate (COC=O) with cyclopentane (C1CCCC1)  10.5                     H···H 2.39 Å
Oc1cnco1 with methylamine (CN)                      55.5                     H···N 1.70 Å
N=C=NCCl with 2-pyridone (O=c1cccc[nH]1)            39.1                     H···O 1.79 Å
isoprene (C=CC(=C)C) with methylamine (CN)          14.6                     H···H 2.54 Å
OB(O)OCCl with fluorobenzene (Fc1ccccc1)            8.3                      H···C 2.43 Å
CCCC(=N)O with ethylene oxide (C1CO1)               43.4                     H···O 1.75 Å

9
[SH-] and CP, binding energy 30.1 kJ/mol
S 2.3027 0.5115 -1.4140
H 2.4653 -0.7733 -1.0585
C -0.7653 0.7332 0.5790
P -1.2278 -0.9879 0.1079
H -0.9425 0.8788 1.6450
H 0.2767 0.9247 0.3141
H -1.4056 1.4236 0.0305
H -0.4563 -1.0471 -1.0741
H -0.2471 -1.6636 0.8701

23
COC=O and C1CCCC1, binding energy 10.5 kJ/mol
C 1.4287 -0.5833 -2.9447
O 2.4189 -0.3206 -1.9402
C 2.1884 0.7727 -1.2119
O 1.2544 1.5146 -1.3439
H 0.4578 -0.7373 -2.4813
H 1.3671 0.2511 -3.6379
H 1.7589 -1.4819 -3.4514
H 2.9818 0.8918 -0.4696
C -1.4079 -0.2860 -0.0052
C -0.2269 -0.9897 0.6953
C 0.1595 -0.0520 1.8395
C -1.1949 0.4652 2.3161
C -1.9348 0.7591 1.0071
H -2.1797 -1.0012 -0.2865
H -1.0766 0.2126 -0.9146
H 0.6004 -1.2036 0.0185
H -0.5538 -1.9440 1.1121
H 0.7364 -0.5458 2.6207
H 0.7493 0.7835 1.4551
H -1.1230 1.3361 2.9659
H -1.7081 -0.3237 2.8710
H -1.6790 1.7616 0.6644
H -3.0168 0.7209 1.1214